Reaction enthalpies from bond strengths (calculated, gas phase, 298.15 K, bond dissociation enthalpies in kcal/mol, machine-learned potential, ±0.6 kcal/mol)

CC(=O)OCSCC(F)(F)F + chloromethane (CCl) -> CSCOC(C)=O + FC(F)(F)CCl
Broken: S-C in CC(=O)OCSCC(F)(F)F 75.2, C-Cl in chloromethane (CCl) 83.6
Formed: S-C in CSCOC(C)=O 73.4, C-Cl in FC(F)(F)CCl 82.6
ΔH = 158.8 - 156.0 = 2.8 kcal/mol